Calculated heats of reaction (gas phase, 298.15 K, ±0.6 kcal/mol)

reaction	ΔH (kcal/mol)
CCCc1ccncc1 + methane, C ⇌ ethane, CC + CCc1ccncc1	3.0
CCCc1ccncc1 + chlorine, ClCl ⇌ CCCc1ccncc1Cl + hydrogen chloride, Cl	-29.4
CCCc1ccncc1 + nitric acid, O[N+](=O)[O-] ⇌ CCCc1ccncc1[N+](=O)[O-] + water, O	-26.9
CCCc1ccncc1 + chlorine, ClCl ⇌ CCCc1ccnc(Cl)c1 + hydrogen chloride, Cl	-31.1
O=C(C=CCF)CF + hydrogen bromide, Br ⇌ O=C(CF)C(Br)CCF	-15.1
O=C(C=CCF)CF + hydrogen chloride, Cl ⇌ O=C(CF)C(Cl)CCF	-12.4
O=C(C=CCF)CF + water, O ⇌ O=C(CF)C(O)CCF	-12.4
O=C(C=CCF)CF + hydrogen cyanide, C#N ⇌ N#CC(O)(C=CCF)CF	-9.9
FC(F)c1c[nH]cn1 + chlorine, ClCl ⇌ FC(F)(Cl)c1c[nH]cn1 + hydrogen chloride, Cl	-29.0
FC(F)c1c[nH]cn1 + nitric acid, O[N+](=O)[O-] ⇌ O=[N+]([O-])c1nc(C(F)F)c[nH]1 + water, O	-24.9
FC(F)c1c[nH]cn1 + nitric acid, O[N+](=O)[O-] ⇌ O=[N+]([O-])c1[nH]cnc1C(F)F + water, O	-23.8
FC(F)c1c[nH]cn1 + chlorine, ClCl ⇌ FC(F)c1nc[nH]c1Cl + hydrogen chloride, Cl	-24.7
FCCCl + chlorine, ClCl ⇌ FC(Cl)CCl + hydrogen chloride, Cl	-30.0
FCCCl + methane, C ⇌ CCF + chloromethane, CCl	2.4
FCCCl + water, O ⇌ OCCF + hydrogen chloride, Cl	4.3
FCCCl + methane, C ⇌ chloroethane, CCCl + fluoromethane, CF	4.1
O=C(S)C=CCO + water, O ⇌ O=C(S)CC(O)CO	-12.6
O=C(S)C=CCO + methane, C ⇌ CC=CCO + O=CS	10.2
O=C(S)C=CCO + chlorine, ClCl ⇌ O=C(S)C=CC(O)Cl + hydrogen chloride, Cl	-31.9
O=C(S)C=CCO ⇌ O=CC=CC(=O)S + hydrogen, [H][H]	17.5
CN=CC(C)=O + methylamine, CN ⇌ CN=CC(C)=NC + water, O	-3.3
CN=CC(C)=O + methane, C ⇌ C=NC + acetone, CC(C)=O	6.6
CN=CC(C)=O + hydroxylamine, NO ⇌ CN=CC(C)=NO + water, O	-13.9
CN=CC(C)=O + methanol, CO ⇌ CN=CC(C)(O)OC	-10.1
N#CCC(N)CF + water, O ⇌ NC(=O)CC(N)CF	-19.3
N#CCC(N)CF + methane, C ⇌ CC(N)CC#N + fluoromethane, CF	4.5
N#CCC(N)CF + chlorine, ClCl ⇌ N#CCC(N)(Cl)CF + hydrogen chloride, Cl	-33.1
N#CCC(N)CF + chlorine, ClCl ⇌ N#CCC(N)C(F)Cl + hydrogen chloride, Cl	-31.4
C[Si](C)(C)CC#CO + methane, C ⇌ CC#CO + C[Si](C)(C)C	2.3
C[Si](C)(C)CC#CO + chlorine, ClCl ⇌ C[Si](C)(CCl)CC#CO + hydrogen chloride, Cl	-25.8
C[Si](C)(C)CC#CO + methane, C ⇌ hydroxyacetylene, C#CO + CC[Si](C)(C)C	8.3
C[Si](C)(C)CC#CO + hydrogen, [H][H] ⇌ C[Si](C)(C)CC=CO	-49.9
CC#Cc1cnn[nH]1 + chlorine, ClCl ⇌ CC#Cc1[nH]nnc1Cl + hydrogen chloride, Cl	-26.0
CC#Cc1cnn[nH]1 + nitric acid, O[N+](=O)[O-] ⇌ CC#Cc1[nH]nnc1[N+](=O)[O-] + water, O	-22.7
CC#Cc1cnn[nH]1 + chlorine, ClCl ⇌ ClCC#Cc1cnn[nH]1 + hydrogen chloride, Cl	-22.8
CC#Cc1cnn[nH]1 + hydrogen, [H][H] ⇌ CC=Cc1cnn[nH]1	-39.9
CC(O)(O)CCl ⇌ C=C(O)CCl + water, O	18.5
CC(O)(O)CCl ⇌ CC(O)=CCl + water, O	14.0
CC(O)(O)CCl + chlorine, ClCl ⇌ CC(O)(O)C(Cl)Cl + hydrogen chloride, Cl	-25.2
CC(O)(O)CCl + methane, C ⇌ CC(C)(O)O + chloromethane, CCl	3.5
COC(C)(CCl)OC + water, O ⇌ COC(C)(CO)OC + hydrogen chloride, Cl	4.7
COC(C)(CCl)OC + chlorine, ClCl ⇌ COC(C)(OC)C(Cl)Cl + hydrogen chloride, Cl	-24.8
COC(C)(CCl)OC + chlorine, ClCl ⇌ COC(C)(CCl)OCCl + hydrogen chloride, Cl	-29.8
COC(C)(CCl)OC + methane, C ⇌ ethane, CC + COC(CCl)OC	7.4
C#CC=NC(C)=O + hydrogen, [H][H] ⇌ C=CC=NC(C)=O	-46.7
C#CC=NC(C)=O + methane, C ⇌ C#CC=NC=O + ethane, CC	10.8
C#CC=NC(C)=O + chlorine, ClCl ⇌ C#CC=NC(=O)CCl + hydrogen chloride, Cl	-23.6
C#CC=NC(C)=O + hydrogen, [H][H] ⇌ C#CCNC(C)=O	-33.5